**Effects of one substituent (calculated, isolated molecules, 298.15 K, ±0.6 kcal/mol)**

Bond dissociation enthalpy

{"substituent": "acetamido", "molecule": "CC(=O)CCCNC(C)=O", "product": "CC(=O)CC[CH]NC(C)=O + [H]", "bond_dissociation_enthalpy_kcal_per_mol": 92.3}
{"substituent": "2-hydroxyethyl", "molecule": "CC(=O)CCCCCO", "product": "CC(=O)CC[CH]CCO + [H]", "bond_dissociation_enthalpy_kcal_per_mol": 96.4}
{"substituent": "benzyl", "molecule": "CC(=O)CCCCc1ccccc1", "product": "CC(=O)CC[CH]Cc1ccccc1 + [H]", "bond_dissociation_enthalpy_kcal_per_mol": 98.3}
{"substituent": "methoxymethyl", "molecule": "COCCCCC(C)=O", "product": "COC[CH]CCC(C)=O + [H]", "bond_dissociation_enthalpy_kcal_per_mol": 100.2}
{"substituent": "trifluoromethyl", "molecule": "CC(=O)CCCC(F)(F)F", "product": "CC(=O)CC[CH]C(F)(F)F + [H]", "bond_dissociation_enthalpy_kcal_per_mol": 101.7}

{"substituent": "4-methoxyphenyl", "molecule": "COc1ccc(CC(CN)CC(=O)O)cc1", "product": "COc1ccc(CC(C[NH])CC(=O)O)cc1 + [H]", "bond_dissociation_enthalpy_kcal_per_mol": 98.8}
{"substituent": "chloro", "molecule": "NCC(CCl)CC(=O)O", "product": "[NH]CC(CCl)CC(=O)O + [H]", "bond_dissociation_enthalpy_kcal_per_mol": 99.7}
{"substituent": "nitro", "molecule": "NCC(CC(=O)O)C[N+](=O)[O-]", "product": "[NH]CC(CC(=O)O)C[N+](=O)[O-] + [H]", "bond_dissociation_enthalpy_kcal_per_mol": 100.1}
{"substituent": "H", "molecule": "CC(CN)CC(=O)O", "product": "CC(C[NH])CC(=O)O + [H]", "bond_dissociation_enthalpy_kcal_per_mol": 100.1}
{"substituent": "cyanomethyl", "molecule": "N#CCCC(CN)CC(=O)O", "product": "N#CCCC(C[NH])CC(=O)O + [H]", "bond_dissociation_enthalpy_kcal_per_mol": 100.5}

Hydrolysis of the C(=O)-N bond with O

{"substituent": "nitro", "molecule": "CC(=O)CC(=O)N(C)C[N+](=O)[O-]", "product": "CC(=O)CC(=O)O + CNC[N+](=O)[O-]", "reaction_enthalpy_kcal_per_mol": 4.0}
{"substituent": "methylthio", "molecule": "CSCN(C)C(=O)CC(C)=O", "product": "CC(=O)CC(=O)O + CNCSC", "reaction_enthalpy_kcal_per_mol": 7.4}
{"substituent": "cyclopropyl", "molecule": "CC(=O)CC(=O)N(C)CC1CC1", "product": "CC(=O)CC(=O)O + CNCC1CC1", "reaction_enthalpy_kcal_per_mol": 7.8}
{"substituent": "silyl", "molecule": "CC(=O)CC(=O)N(C)C[SiH3]", "product": "CC(=O)CC(=O)O + CNC[SiH3]", "reaction_enthalpy_kcal_per_mol": 7.8}
{"substituent": "aminomethyl", "molecule": "CC(=O)CC(=O)N(C)CCN", "product": "CC(=O)CC(=O)O + CNCCN", "reaction_enthalpy_kcal_per_mol": 8.8}